**Computed conformers (gas phase, atoms numbered as in the SMILES, hydrogens last, machine-learned potential, ±0.1 kcal/mol)**

CN(C1CCCC1)[C@@H]1CCC[C@@H]2CNCC[C@@H]21:

conformer: shape, relative energy (kcal/mol)
- 1: C1-N2-C3-C4 62°; C1-N2-C8-C9 -176°; N2 on C8 equatorial; C13 on C12 equatorial; C16 on C17 axial; C11 on C12 axial; C8 on C17 equatorial, 0.00
- 2: C1-N2-C3-C4 -55°; C1-N2-C8-C9 51°; N2 on C8 equatorial; C13 on C12 equatorial; C16 on C17 axial; C11 on C12 axial; C8 on C17 equatorial, 0.63
- 3: C1-N2-C3-C4 45°; C1-N2-C8-C9 -96°; N2 on C8 equatorial; C13 on C12 equatorial; C16 on C17 axial; C11 on C12 axial; C8 on C17 equatorial, 1.79
- 4: C1-N2-C3-C4 -44°; C1-N2-C8-C9 -153°; N2 on C8 equatorial; C13 on C12 equatorial; C16 on C17 axial; C11 on C12 axial; C8 on C17 equatorial, 1.84
- 5: C1-N2-C3-C4 158°; C1-N2-C8-C9 31°, 7.09

CN(C1CCCC1)[C@@H]1CCC[C@@H]2CNCC[C@H]21:

- 1: C1-N2-C3-C4 176°; C1-N2-C8-C9 59°; N2 on C8 equatorial; C13 on C12 equatorial; C16 on C17 equatorial; C11 on C12 equatorial; C8 on C17 equatorial, 0.00
- 2: C1-N2-C3-C4 62°; C1-N2-C8-C9 60°; N2 on C8 equatorial; C13 on C12 equatorial; C16 on C17 equatorial; C11 on C12 equatorial; C8 on C17 equatorial, 0.53
- 3: C1-N2-C3-C4 -85°; C1-N2-C8-C9 42°; N2 on C8 equatorial; C13 on C12 equatorial; C16 on C17 equatorial; C11 on C12 equatorial; C8 on C17 equatorial, 1.88
- 4: C1-N2-C3-C4 -40°; C1-N2-C8-C9 65°; N2 on C8 equatorial; C13 on C12 equatorial; C16 on C17 equatorial; C11 on C12 equatorial; C8 on C17 equatorial, 2.52
- 5: C1-N2-C3-C4 74°; C1-N2-C8-C9 -143°; N2 on C8 equatorial; C13 on C12 equatorial; C16 on C17 equatorial; C11 on C12 equatorial; C8 on C17 equatorial, 3.65

CN(C1CCCC1)[C@@H]1CCC[C@H]2CNCC[C@@H]21:

- 1: C1-N2-C3-C4 41°; C1-N2-C8-C9 -80°; N2 on C8 axial; C13 on C12 equatorial; C16 on C17 equatorial; C11 on C12 equatorial; C8 on C17 equatorial, 0.00
- 2: C1-N2-C3-C4 -81°; C1-N2-C8-C9 34°; N2 on C8 axial; C13 on C12 equatorial; C16 on C17 equatorial; C11 on C12 equatorial; C8 on C17 equatorial, 0.68
- 3: C1-N2-C3-C4 -51°; C1-N2-C8-C9 134°; N2 on C8 axial; C13 on C12 equatorial; C16 on C17 equatorial; C11 on C12 equatorial; C8 on C17 equatorial, 2.78
- 4: C1-N2-C3-C4 -43°; C1-N2-C8-C9 -82°; N2 on C8 axial; C13 on C12 equatorial; C16 on C17 equatorial; C11 on C12 equatorial; C8 on C17 equatorial, 3.85

C=C(C)C(=C)CO/C=C/OC:

- 1: C1-C2-C4-C5 -180°; C2-C4-C6-O7 -179°; C4-C6-O7-C8 -179°; C6-O7-C8-C9 -1°; C8-C9-O10-C11 0°, 0.00
- 2: C1-C2-C4-C5 179°; C2-C4-C6-O7 62°; C4-C6-O7-C8 62°; C6-O7-C8-C9 133°; C8-C9-O10-C11 2°, 0.26
- 3: C1-C2-C4-C5 -179°; C2-C4-C6-O7 175°; C4-C6-O7-C8 -83°; C6-O7-C8-C9 11°; C8-C9-O10-C11 0°, 0.53
- 4: C1-C2-C4-C5 180°; C2-C4-C6-O7 179°; C4-C6-O7-C8 176°; C6-O7-C8-C9 131°; C8-C9-O10-C11 2°, 0.58
- 5: C1-C2-C4-C5 -180°; C2-C4-C6-O7 180°; C4-C6-O7-C8 180°; C6-O7-C8-C9 -2°; C8-C9-O10-C11 -134°, 0.88

C=C(C)C(=C)CO/C=C\OC:

- 1: C1-C2-C4-C5 178°; C2-C4-C6-O7 -170°; C4-C6-O7-C8 75°; C6-O7-C8-C9 1°; C8-C9-O10-C11 -135°, 0.00
- 2: C1-C2-C4-C5 179°; C2-C4-C6-O7 -66°; C4-C6-O7-C8 -70°; C6-O7-C8-C9 154°; C8-C9-O10-C11 -15°, 0.03
- 3: C1-C2-C4-C5 -180°; C2-C4-C6-O7 62°; C4-C6-O7-C8 66°; C6-O7-C8-C9 169°; C8-C9-O10-C11 10°, 0.80
- 4: C1-C2-C4-C5 -179°; C2-C4-C6-O7 -179°; C4-C6-O7-C8 178°; C6-O7-C8-C9 0°; C8-C9-O10-C11 159°, 0.81
- 5: C1-C2-C4-C5 179°; C2-C4-C6-O7 -68°; C4-C6-O7-C8 171°; C6-O7-C8-C9 -161°; C8-C9-O10-C11 3°, 0.95

C#C[C@@H](/C=C/c1ccc(C(F)(F)F)cc1)OC=C:

- 1: C2-C3-C4-C5 -5°; C4-C5-C6-C7 12°; C8-C9-C10-F11 168°; C2-C3-O16-C17 74°; C3-O16-C17-C18 -4°, 0.00
- 2: C2-C3-C4-C5 -2°; C4-C5-C6-C7 9°; C8-C9-C10-F11 94°; C2-C3-O16-C17 -62°; C3-O16-C17-C18 -172°, 1.16
- 3: C2-C3-C4-C5 -7°; C4-C5-C6-C7 165°; C8-C9-C10-F11 -44°; C2-C3-O16-C17 156°; C3-O16-C17-C18 2°, 1.31
- 4: C2-C3-C4-C5 -4°; C4-C5-C6-C7 -168°; C8-C9-C10-F11 33°; C2-C3-O16-C17 68°; C3-O16-C17-C18 -173°, 1.45
- 5: C2-C3-C4-C5 -15°; C4-C5-C6-C7 -15°; C8-C9-C10-F11 94°; C2-C3-O16-C17 -66°; C3-O16-C17-C18 3°, 1.58